**Computed bonds broken and formed (isolated molecules, 298.15 K, bond dissociation enthalpies in kcal/mol, ±0.6 kcal/mol)**

CC(C)c1cccc(S(=O)(=O)NCS)c1 + hydrogen fluoride (F) -> fluoromethane (CF) + CCc1cccc(S(=O)(=O)NCS)c1; broken C-C in CC(C)c1cccc(S(=O)(=O)NCS)c1 76.7, F-H in hydrogen fluoride (F) 136.3; formed C-F in fluoromethane (CF) 110.3, C-H in CCc1cccc(S(=O)(=O)NCS)c1 87.6; ΔH 213.0 - 197.9 = 15.1 kcal/mol